Electron affinities of radicals (computed, gas phase, 298.15 K, from a machine-learned potential, ±0.02 eV)

radical	anion	electron affinity (eV)
[CH2]S(=O)C1=NOCC1	[CH2-]S(=O)C1=NOCC1	2.100